## Bonds broken and formed, computed (isolated molecules, 298.15 K, bond dissociation enthalpies in kcal/mol, ±0.7 kcal/mol)

CCCC=Cc1cccc(Cc2ccccc2)c1 + ClCl -> CCCC=Cc1cccc(C(Cl)c2ccccc2)c1 + Cl
Broken: C-H in CCCC=Cc1cccc(Cc2ccccc2)c1 83.2, Cl-Cl in ClCl 57.8
Formed: C-Cl in CCCC=Cc1cccc(C(Cl)c2ccccc2)c1 66.0, H-Cl in Cl 103.0
ΔH = 141.0 - 169.0 = -28.0 kcal/mol